Tautomers (computed, isolated molecules, 298.15 K, from a machine-learned potential, ±2 kJ/mol)

tautomer A: tautomer B, ΔH (A to B) (kJ/mol), ΔG (A to B) (kJ/mol), B at equilibrium (%)
CC(=O)N1CCC(CO)C1: C=C(O)N1CCC(CO)C1, 99, 103, <1
CC(=O)N1CCC(Cc2ccccc2)C1: C=C(O)N1CCC(Cc2ccccc2)C1, 104, 101, <1